Acidities of NCc1ccc(-c2ccc(F)cc2)cc1 (calculated, isolated molecules, 298.15 K, ±3 kJ/mol)

ion formed                    atom  deprotonation enthalpy (kJ/mol)
[NH-]Cc1ccc(-c2ccc(F)cc2)cc1  N     1620.5